Calculated tautomeric equilibria (gas phase, 298.15 K, ±2 kJ/mol)

| tautomer A | tautomer B | ΔH (A to B) (kJ/mol) | ΔG (A to B) (kJ/mol) | B at equilibrium (%) |
| --- | --- | --- | --- | --- |
| CCC(CC(=O)OC)N(C)C | CCC(C=C(O)OC)N(C)C | 85 | 87 | <1 |
| CCC(CCBr)OC(C)=O | C=C(O)OC(CC)CCBr | 110 | 112 | <1 |
| CCC(CCC(C)(C)C)CNC(C)=O | CCC(CCC(C)(C)C)CN=C(C)O | 63 | 63 | <1 |
| CCC(CCC(C)(C)C)CNC(C)=O | C=C(O)NCC(CC)CCC(C)(C)C | 111 | 112 | <1 |
| CCC(CCC1CC1)CC(=O)O | CCC(C=C(O)O)CCC1CC1 | 101 | 99 | <1 |
| CCC(CCCl)C[N+](=O)[O-] | CCC(C=[N+]([O-])O)CCCl | 50 | 45 | <1 |
| CCC(CCOC(C)=O)SC | C=C(O)OCCC(CC)SC | 112 | 114 | <1 |
| CCCC(C#N)CCC(C)=O | CCCC(C#N)CC=C(C)O | 51 | 53 | <1 |
| CCCC(C#N)CCC(C)=O | C=C(O)CCC(C#N)CCC | 55 | 58 | <1 |
| CCCC(C=O)CCCO | CCCC(=CO)CCCO | 25 | 28 | <1 |
| CCCC(CC(C)C)C(=O)OC | CCCC(CC(C)C)=C(O)OC | 115 | 115 | <1 |
| CCCC(CC(N)=O)C(F)(F)F | CCCC(CC(=N)O)C(F)(F)F | 53 | 55 | <1 |
| CCCC(CC(N)=O)C(F)(F)F | CCCC(C=C(N)O)C(F)(F)F | 90 | 92 | <1 |
| CCCC(CCC(N)=O)C1CC1 | CCCC(CCC(=N)O)C1CC1 | 52 | 51 | <1 |
| CCCC(CCC(N)=O)C1CC1 | CCCC(CC=C(N)O)C1CC1 | 103 | 104 | <1 |
| CCCC(CCC=O)C(C)=O | C=C(O)C(CCC)CCC=O | 39 | 40 | <1 |
| CCCC(CCC=O)C(C)=O | CCCC(CC=CO)C(C)=O | 18 | 23 | <1 |
| CCCC(CCC=O)C(C)=O | CCCC(CC=CO)=C(C)O | 67 | 69 | <1 |
| CCCC(CCC=O)C(C)=O | CCCC(CCC=O)=C(C)O | 28 | 31 | <1 |